Geometry (calculated, gas phase, Å, at the energy minimum)

25
C8H13BrFNS
H -2.841 0.202 0.720
H 0.140 3.469 0.814
C 0.863 0.177 0.254
S 2.150 -2.170 0.043
H -2.314 1.803 1.252
F -0.977 -2.033 0.847
C -1.066 0.926 -0.255
H 0.447 -3.643 -0.603
C 0.617 -2.594 -0.839
C -1.972 0.815 0.949
N 0.526 2.569 1.065
H 0.658 -0.117 1.286
H 3.021 -0.029 0.501
H 0.101 2.277 1.934
H 2.457 -0.089 -1.179
C 0.326 1.602 0.026
H -1.446 0.347 1.781
Br -2.080 1.738 -1.719
H 0.771 -2.509 -1.916
H 0.706 2.003 -0.914
C -0.269 -0.326 -0.647
H 0.048 -0.198 -1.687
H -1.460 -2.087 -1.093
C -0.618 -1.775 -0.470
C 2.213 -0.358 -0.150
SMILES: C[C@]1(Br)[C@H]2[C@@H](CSC[C@H]2F)[C@@H]1N

25
C8H13BrFNS
H 2.205 1.140 -2.700
S 0.862 -0.782 -2.766
C -1.061 -0.850 0.970
H -1.929 1.599 0.079
H -0.399 -1.778 2.657
C 1.839 0.488 -1.909
H -0.942 2.653 1.101
H 2.697 0.031 -1.415
H -0.606 -2.355 -1.820
C 0.532 0.320 0.132
H -2.150 -0.896 1.062
H 0.870 -2.264 -0.834
C 0.119 -1.680 -1.364
H -1.236 -0.079 -1.048
C -0.505 -0.642 -0.466
H -2.225 1.670 1.819
C 1.065 1.294 -0.871
H -0.765 -2.805 1.439
N -0.349 -1.909 1.654
Br 0.321 0.791 3.045
C -1.451 1.692 1.055
H 0.271 1.880 -1.338
C -0.466 0.564 1.273
H 1.355 -0.275 0.530
F 1.950 2.196 -0.286
SMILES: C[C@]1(Br)[C@H]2[C@@H](CSC[C@@H]2F)[C@H]1N